# Computed conformers of C#CCC/C(=N\CN(C)C)OC (isolated molecules, atoms numbered as in the SMILES, hydrogens last, machine-learned potential, ±0.004 eV)

conformer  shape                                                                                         ΔE (eV)
1          C2-C3-C4-C5 -62°; C3-C4-C5-N6 112°; C5-N6-C7-N8 -173°; N6-C7-N8-C9 -62°; C4-C5-O11-C12 177°   0.000
2          C2-C3-C4-C5 178°; C3-C4-C5-N6 103°; C5-N6-C7-N8 -70°; N6-C7-N8-C9 175°; C4-C5-O11-C12 178°    0.007
3          C2-C3-C4-C5 -178°; C3-C4-C5-N6 95°; C5-N6-C7-N8 -173°; N6-C7-N8-C9 -62°; C4-C5-O11-C12 178°   0.024
4          C2-C3-C4-C5 -64°; C3-C4-C5-N6 112°; C5-N6-C7-N8 75°; N6-C7-N8-C9 63°; C4-C5-O11-C12 177°      0.026
5          C2-C3-C4-C5 179°; C3-C4-C5-N6 -173°; C5-N6-C7-N8 -176°; N6-C7-N8-C9 -62°; C4-C5-O11-C12 180°  0.034